Bond dissociation enthalpy by substituent, calculated (isolated molecules, 298.15 K, from a machine-learned potential, ±0.6 kcal/mol):

| substituent | molecule | product | bond dissociation enthalpy (kcal/mol) |
| --- | --- | --- | --- |
| ethynyl | C#Cc1cccc(CCc2ccccc2)c1 | C#Cc1cccc([CH]Cc2ccccc2)c1 + [H] | 89.3 |
| tert-butyl | CC(C)(C)c1cccc(CCc2ccccc2)c1 | CC(C)(C)c1cccc([CH]Cc2ccccc2)c1 + [H] | 89.5 |
| acetamido | CC(=O)Nc1cccc(CCc2ccccc2)c1 | CC(=O)Nc1cccc([CH]Cc2ccccc2)c1 + [H] | 89.6 |
| isopropyl | CC(C)c1cccc(CCc2ccccc2)c1 | CC(C)c1cccc([CH]Cc2ccccc2)c1 + [H] | 90.1 |
| dimethylamino | CN(C)c1cccc(CCc2ccccc2)c1 | CN(C)c1cccc([CH]Cc2ccccc2)c1 + [H] | 90.2 |

| substituent | molecule | product | bond dissociation enthalpy (kcal/mol) |
| --- | --- | --- | --- |
| vinyl | C=CC(C)CCS(C)(=O)=O | C=C[CH]C + [CH2]CS(C)(=O)=O | 73.6 |
| amino | CC(N)CCS(C)(=O)=O | C[CH]N + [CH2]CS(C)(=O)=O | 83.3 |
| nitro | CC(CCS(C)(=O)=O)[N+](=O)[O-] | C[CH][N+](=O)[O-] + [CH2]CS(C)(=O)=O | 85.7 |
| ethyl | CCC(C)CCS(C)(=O)=O | C[CH]CC + [CH2]CS(C)(=O)=O | 86.4 |
| sulfooxy | CC(CCS(C)(=O)=O)OS(=O)(=O)O | C[CH]OS(=O)(=O)O + [CH2]CS(C)(=O)=O | 96.1 |

| substituent | molecule | product | bond dissociation enthalpy (kcal/mol) |
| --- | --- | --- | --- |
| dimethylamino | CN(C)CC(=N)OCN | CN(C)[CH]C(=N)OCN + [H] | 87.5 |
| methoxy | COCC(=N)OCN | CO[CH]C(=N)OCN + [H] | 88.2 |
| carboxy | N=C(CC(=O)O)OCN | N=C([CH]C(=O)O)OCN + [H] | 90.6 |
| H | CC(=N)OCN | [CH2]C(=N)OCN + [H] | 96.2 |
| methylsulfonyl | CS(=O)(=O)CC(=N)OCN | CS(=O)(=O)[CH]C(=N)OCN + [H] | 97.2 |